Relaxed molecules: computed positions (Å); atoms in the order of the SMILES, hydrogens last

atom,x (Å),y (Å),z (Å)
O1,0.882,-3.859,-0.746
C2,1.013,-3.738,-2.149
C3,0.962,-2.283,-2.609
C4,-0.382,-1.691,-2.342
C5,-0.642,-0.791,-1.384
C6,-2.001,-0.309,-1.151
N7,-2.379,0.551,-0.285
C8,-1.419,1.158,0.548
C9,-0.749,2.306,0.121
C10,0.158,2.934,0.962
C11,0.398,2.423,2.232
C12,1.343,3.131,3.152
F13,0.724,4.077,3.874
F14,2.328,3.743,2.483
F15,1.915,2.294,4.026
C16,-0.276,1.286,2.665
C17,-1.186,0.658,1.828
H18,0.075,-3.411,-0.484
H19,0.241,-4.320,-2.665
H20,1.980,-4.170,-2.397
H21,1.179,-2.249,-3.679
H22,1.733,-1.721,-2.083
H23,-1.210,-2.061,-2.943
H24,0.157,-0.401,-0.765
H25,-2.777,-0.737,-1.782
H26,-0.946,2.696,-0.868
H27,0.683,3.817,0.627
H28,-0.084,0.889,3.651
H29,-1.719,-0.223,2.158

Bonds of each atom but hydrogen, with their lengths:
O1: C2 1.414, H18 0.959
C2: O1 1.414, C3 1.527, H19 1.096, H20 1.088
C3: C2 1.527, C4 1.493, H21 1.092, H22 1.089
C4: C3 1.493, C5 1.340, H23 1.088
C5: C4 1.340, C6 1.461, H24 1.083
C6: C5 1.461, N7 1.278, H25 1.088
N7: C6 1.278, C8 1.409
C8: N7 1.409, C9 1.396, C17 1.394
C9: C8 1.396, C10 1.387, H26 1.081
C10: C9 1.387, C11 1.390, H27 1.081
C11: C10 1.390, C12 1.497, C16 1.391
C12: C11 1.497, F13 1.341, F14 1.339, F15 1.339
F13: C12 1.341
F14: C12 1.339
F15: C12 1.339
C16: C11 1.391, C17 1.387, H28 1.080
C17: C8 1.394, C16 1.387, H29 1.081

Double bonds: C4=C5, C6=N7
Aromatic bonds: C8:C9, C8:C17, C9:C10, C10:C11, C11:C16, C16:C17

C4=C5 E: C3 and C6 on opposite sides
C6=N7 Z: C5 and C8 on the same side

SMILES: OCC/C=C/C=N\c1ccc(C(F)(F)F)cc1


atom,x (Å),y (Å),z (Å)
N1,-1.698,-3.656,0.470
C2,-1.178,-2.577,-0.178
O3,-1.117,-2.519,-1.394
C4,-0.700,-1.491,0.712
C5,-0.173,-0.374,0.186
C6,0.314,0.727,0.982
C7,0.847,1.870,0.495
C8,1.021,2.183,-0.906
C9,1.551,3.324,-1.348
F10,1.968,4.281,-0.506
H11,-1.728,-3.710,1.469
H12,-2.022,-4.429,-0.079
H13,-0.785,-1.615,1.786
H14,-0.123,-0.326,-0.894
H15,0.238,0.620,2.057
H16,1.174,2.624,1.199
H17,0.717,1.480,-1.667
H18,1.695,3.591,-2.383

Bonds of each atom but hydrogen, with their lengths:
N1: C2 1.362, H11 1.001, H12 1.002
C2: N1 1.362, O3 1.219, C4 1.483
O3: C2 1.219
C4: C2 1.483, C5 1.342, H13 1.084
C5: C4 1.342, C6 1.443, H14 1.082
C6: C5 1.443, C7 1.352, H15 1.083
C7: C6 1.352, C8 1.446, H16 1.082
C8: C7 1.446, C9 1.333, H17 1.080
C9: C8 1.333, F10 1.341, H18 1.079
F10: C9 1.341

Double bonds: C2=O3, C4=C5, C6=C7, C8=C9

C4=C5 E: C2 and C6 on opposite sides
C6=C7 Z: C5 and C8 on the same side
C8=C9 Z: C7 and F10 on the same side

SMILES: NC(=O)/C=C/C=C\C=C/F


atom,x (Å),y (Å),z (Å)
C1,1.962,1.429,1.011
C2,0.830,0.810,0.654
C3,0.810,-0.519,0.065
C4,-0.280,-1.205,-0.314
C5,-1.689,-0.731,-0.209
S6,-2.422,-0.419,-1.849
H7,1.952,2.419,1.441
H8,2.925,0.951,0.880
H9,-0.112,1.322,0.803
H10,1.779,-0.981,-0.085
H11,-0.148,-2.178,-0.769
H12,-1.790,0.156,0.407
H13,-2.324,-1.506,0.219
H14,-1.491,0.450,-2.255

Bonds of each atom but hydrogen, with their lengths:
C1: C2 1.339, H7 1.079, H8 1.083
C2: C1 1.339, C3 1.454, H9 1.082
C3: C2 1.454, C4 1.343, H10 1.084
C4: C3 1.343, C5 1.490, H11 1.082
C5: C4 1.490, S6 1.823, H12 1.085, H13 1.090
S6: C5 1.823, H14 1.337

Double bonds: C1=C2, C3=C4

C3=C4 Z: C2 and C5 on the same side

SMILES: C=C/C=C\CS


atom,x (Å),y (Å),z (Å)
O1,-1.908,-0.968,-1.996
N2,-0.731,-0.781,-1.811
C3,-0.405,-0.443,-0.397
C4,0.855,-1.177,-0.020
O5,0.512,-2.568,0.091
C6,1.544,-3.386,0.328
F7,2.456,-3.358,-0.650
F8,1.084,-4.617,0.436
F9,2.191,-3.076,1.460
C10,-0.194,1.059,-0.354
C11,-0.029,1.722,1.036
C12,-0.878,2.902,0.515
C13,-1.415,1.974,-0.598
H14,-1.243,-0.736,0.238
H15,1.236,-0.819,0.935
H16,1.610,-1.046,-0.794
H17,0.630,1.339,-1.013
H18,0.980,1.928,1.384
H19,-0.564,1.156,1.798
H20,-0.250,3.690,0.105
H21,-1.602,3.341,1.196
H22,-2.337,1.476,-0.295
H23,-1.545,2.386,-1.595

Bonds of each atom but hydrogen, with their lengths:
O1: N2 1.206
N2: O1 1.206, C3 1.490
C3: N2 1.490, C4 1.506, C10 1.517, H14 1.091
C4: C3 1.506, O5 1.437, H15 1.089, H16 1.089
O5: C4 1.437, C6 1.338
C6: O5 1.338, F7 1.338, F8 1.319, F9 1.340
F7: C6 1.338
F8: C6 1.319
F9: C6 1.340
C10: C3 1.517, C11 1.549, C13 1.545, H17 1.092
C11: C10 1.549, C12 1.544, H18 1.087, H19 1.090
C12: C11 1.544, C13 1.545, H20 1.088, H21 1.087
C13: C10 1.545, C12 1.545, H22 1.091, H23 1.087

Double bond: O1=N2

C3 [C@@H]: H14, C4, C10 clockwise seen from N2

SMILES: O=N[C@@H](COC(F)(F)F)C1CCC1


atom,x (Å),y (Å),z (Å)
N1,0.766,-0.974,-3.451
C2,0.804,-0.588,-2.362
C3,0.827,-0.108,-0.982
C4,-0.570,-0.126,-0.368
C5,-0.536,0.322,1.077
O6,0.246,-0.470,1.903
O7,-0.076,1.600,1.147
F8,-1.831,0.255,1.562
H9,1.501,-0.738,-0.404
H10,1.229,0.903,-0.967
H11,-0.993,-1.128,-0.403
H12,-1.238,0.540,-0.911
H13,-0.237,-1.280,2.088
H14,0.109,1.794,2.071

Bonds of each atom but hydrogen, with their lengths:
N1: C2 1.156
C2: N1 1.156, C3 1.461
C3: C2 1.461, C4 1.526, H9 1.089, H10 1.088
C4: C3 1.526, C5 1.513, H11 1.088, H12 1.088
C5: C4 1.513, O6 1.386, O7 1.360, F8 1.384
O6: C5 1.386, H13 0.961
O7: C5 1.360, H14 0.962
F8: C5 1.384

Triple bond: N1#C2

SMILES: N#CCCC(O)(O)F


atom,x (Å),y (Å),z (Å)
N1,2.730,-1.304,0.770
C2,1.756,-0.910,0.286
C3,0.505,-0.421,-0.296
C4,-0.560,-1.500,-0.127
O5,-1.642,-1.279,0.350
C6,0.080,0.920,0.300
N7,-1.011,1.467,-0.492
H8,0.658,-0.296,-1.372
H9,-0.279,-2.505,-0.479
H10,0.927,1.600,0.246
H11,-0.161,0.770,1.357
H12,-1.877,1.006,-0.246
H13,-1.126,2.451,-0.296

Bonds of each atom but hydrogen, with their lengths:
N1: C2 1.157
C2: N1 1.157, C3 1.464
C3: C2 1.464, C4 1.525, C6 1.528, H8 1.094
C4: C3 1.525, O5 1.203, H9 1.101
O5: C4 1.203
C6: C3 1.528, N7 1.455, H10 1.088, H11 1.094
N7: C6 1.455, H12 1.011, H13 1.010

Double bond: C4=O5
Triple bond: N1#C2

C3 [C@@H]: H8, C4, C6 clockwise seen from C2

SMILES: N#C[C@@H](C=O)CN